Bond strengths, calculated (gas phase, 298.15 K, ±0.02 eV)

**CC(=O)Oc1cc(S)cc(C2CC2)c1**

bond: radicals formed, bond dissociation enthalpy (eV)
C-C: methyl radical ([CH3]) + O=[C]Oc1cc(S)cc(C2CC2)c1, 4.037
C-O: acetyl radical (C[C]=O) + [O]c1cc(S)cc(C2CC2)c1, 3.297
C-O: CC([O])=O + Sc1c[c]cc(C2CC2)c1, 4.328
C-S: CC(=O)Oc1c[c]cc(C2CC2)c1 + sulfanyl radical ([SH]), 3.807
C-C: CC(=O)Oc1c[c]cc(S)c1 + [CH]1CC1, 4.911
C-H: [CH2]C(=O)Oc1cc(S)cc(C2CC2)c1 + hydrogen atom ([H]), 4.269
C-H: CC(=O)Oc1[c]c(S)cc(C2CC2)c1 + hydrogen atom ([H]), 4.932
S-H: CC(=O)Oc1cc([S])cc(C2CC2)c1 + hydrogen atom ([H]), 3.485
C-H: CC(=O)Oc1cc(S)[c]c(C2CC2)c1 + hydrogen atom ([H]), 4.907
C-H: CC(=O)Oc1cc(S)cc([C]2CC2)c1 + hydrogen atom ([H]), 4.250
C-H: CC(=O)Oc1cc(S)cc(C2[CH]C2)c1 + hydrogen atom ([H]), 4.694
C-H: CC(=O)Oc1[c]c(C2CC2)cc(S)c1 + hydrogen atom ([H]), 4.910

**CC(=O)Oc1cc(S)cc(S)c1**

C-C: methyl radical ([CH3]) + O=[C]Oc1cc(S)cc(S)c1, 4.045
C-O: acetyl radical (C[C]=O) + [O]c1cc(S)cc(S)c1, 3.302
C-O: CC([O])=O + Sc1c[c]cc(S)c1, 4.309
C-S: CC(=O)Oc1c[c]cc(S)c1 + sulfanyl radical ([SH]), 3.798
C-H: [CH2]C(=O)Oc1cc(S)cc(S)c1 + hydrogen atom ([H]), 4.269
C-H: CC(=O)Oc1[c]c(S)cc(S)c1 + hydrogen atom ([H]), 4.927
S-H: CC(=O)Oc1cc([S])cc(S)c1 + hydrogen atom ([H]), 3.510
C-H: CC(=O)Oc1cc(S)[c]c(S)c1 + hydrogen atom ([H]), 4.950